# Enthalpies of isomers of C10H14N2O2 (calculated, gas phase, 298.15 K, from a machine-learned potential, ±0.2 kcal/mol)

isomer,ΔH relative to the lowest isomer listed (kcal/mol)
COC(=O)[C@]12CC[C@@H](C#N)N[C@H]1CC2,0.0
COC(=O)[C@]12CC[C@H](C#N)N[C@H]1CC2,0.8
COC(=O)[C@]12CC[C@H](C#N)N[C@@H]1CC2,10.1
COC(=O)[C@@]12CC[C@H](C#N)N[C@H]1CC2,11.7